Reaction thermochemistry, calculated (isolated molecules, 298.15 K, machine-learned potential, ±0.6 kcal/mol)

| reaction | reaction enthalpy (kcal/mol) | ΔG (kcal/mol) |
| --- | --- | --- |
| CC#CC(O)(O)C(Cl)CF + Cl -> CC#CC(O)(O)CCF + ClCl | 27.4 | 26.9 |
| CC#CC(O)(O)CC + CF -> CC#CC(O)(O)CCF + C | -6.5 | -4.8 |
| CC#CC + OC(O)CCF -> CC#CC(O)(O)CCF + C | -1.8 | -0.6 |
| CC=CC(O)(O)CCF -> CC#CC(O)(O)CCF + [H][H] | 42.9 | 33.0 |